Bond dissociation enthalpies (calculated, gas phase, 298.15 K, machine-learned potential, ±2 kJ/mol):

**C=CCNC(=O)NCOC**

bond: radicals formed; bond dissociation enthalpy (kJ/mol)
C-H: [CH]=CCNC(=O)NCOC + [H]; 466.2
C-H: C=[C]CNC(=O)NCOC + [H]; 457.1
N-H: C=CCNC(=O)[N]COC + [H]; 436.3
N-H: C=CC[N]C(=O)NCOC + [H]; 431.5
C-H: [CH2]OCNC(=O)NCC=C + [H]; 408.5
C-N: C=CCN[C]=O + COC[NH]; 399.1
C-H: C=CCNC(=O)N[CH]OC + [H]; 397.6
C-N: C=CC[NH] + COCN[C]=O; 397.5
C-C: [CH]=C + [CH2]NC(=O)NCOC; 393.1
C-N: C=CCNC([NH])=O + [CH2]OC; 384.1
C-O: C=CCNC(=O)NC[O] + [CH3]; 355.3
C-O: [CH2]NC(=O)NCC=C + C[O]; 353.1
C-H: C=C[CH]NC(=O)NCOC + [H]; 332.6
C-N: [CH2]C=C + COCNC([NH])=O; 322.3

**C=CCNC(=O)NCOC(C)=O**

C-H: [CH]=CCNC(=O)NCOC(C)=O + [H]; 464.4
C-H: C=[C]CNC(=O)NCOC(C)=O + [H]; 457.2
N-H: C=CCNC(=O)[N]COC(C)=O + [H]; 442.2
N-H: C=CC[N]C(=O)NCOC(C)=O + [H]; 435.0
C-O: C=CCNC(=O)NC[O] + C[C]=O; 423.6
C-H: C=CCNC(=O)N[CH]OC(C)=O + [H]; 414.8
C-H: [CH2]C(=O)OCNC(=O)NCC=C + [H]; 412.0
C-N: C=CCN[C]=O + CC(=O)OC[NH]; 405.5
C-N: C=CC[NH] + CC(=O)OCN[C]=O; 400.8
C-N: C=CCNC([NH])=O + [CH2]OC(C)=O; 396.6
C-C: C=CCNC(=O)NCO[C]=O + [CH3]; 395.7
C-C: [CH]=C + [CH2]NC(=O)NCOC(C)=O; 394.1
C-O: [CH2]NC(=O)NCC=C + CC([O])=O; 367.3
C-H: C=C[CH]NC(=O)NCOC(C)=O + [H]; 335.1
C-N: [CH2]C=C + CC(=O)OCNC([NH])=O; 322.9